## Bond lengths and angles, calculated (gas phase, atoms numbered as in the SMILES, hydrogens last)

### CC(=O)c1noc2c1C[C@@H](S(C)(=O)=O)OC[C@@H]1CC[C@]21S(C)(=O)=O

| bond | length (Å) |
| --- | --- |
| C1-C2 | 1.499 |
| C2=O3 | 1.213 |
| C2-C4 | 1.491 |
| C4:N5 | 1.313 |
| N5:O6 | 1.376 |
| O6:C7 | 1.359 |
| C7:C8 | 1.361 |
| C8-C9 | 1.492 |
| C9-C10 | 1.525 |
| C10-S11 | 1.813 |
| S11-C12 | 1.766 |
| S11=O13 | 1.433 |
| S11=O14 | 1.436 |
| C10-O15 | 1.401 |
| O15-C16 | 1.433 |
| C16-C17 | 1.507 |
| C17-C18 | 1.539 |
| C18-C19 | 1.543 |
| C19-C20 | 1.552 |
| C20-S21 | 1.800 |
| S21-C22 | 1.765 |
| S21=O23 | 1.436 |
| S21=O24 | 1.434 |
| C8:C4 | 1.427 |
| C20-C17 | 1.565 |
| C20-C7 | 1.487 |
| C1-H25 | 1.090 |
| C1-H26 | 1.085 |
| C1-H27 | 1.089 |
| C9-H28 | 1.087 |
| C9-H29 | 1.089 |
| C10-H30 | 1.091 |
| C12-H31 | 1.086 |
| C12-H32 | 1.086 |
| C12-H33 | 1.087 |
| C16-H34 | 1.087 |
| C16-H35 | 1.091 |
| C17-H36 | 1.093 |
| C18-H37 | 1.086 |
| C18-H38 | 1.089 |
| C19-H39 | 1.088 |
| C19-H40 | 1.085 |
| C22-H41 | 1.086 |
| C22-H42 | 1.087 |
| C22-H43 | 1.088 |

| angle | value (degrees) |
| --- | --- |
| C1-C2-O3 | 123.4 |
| C1-C2-C4 | 117.4 |
| O3-C2-C4 | 119.1 |
| C2-C4-N5 | 119.4 |
| C2-C4-C8 | 128.3 |
| N5-C4-C8 | 112.2 |
| C4-N5-O6 | 105.7 |
| N5-O6-C7 | 109.4 |
| O6-C7-C8 | 109.8 |
| O6-C7-C20 | 114.7 |
| C8-C7-C20 | 135.4 |
| C7-C8-C9 | 128.6 |
| C7-C8-C4 | 102.9 |
| C9-C8-C4 | 128.4 |

### CC(=O)c1noc2c1C[C@@H](S(C)(=O)=O)OC[C@H]1CC[C@]21S(C)(=O)=O

| bond | length (Å) |
| --- | --- |
| C1-C2 | 1.499 |
| C2=O3 | 1.213 |
| C2-C4 | 1.491 |
| C4:N5 | 1.312 |
| N5:O6 | 1.371 |
| O6:C7 | 1.353 |
| C7:C8 | 1.369 |
| C8-C9 | 1.504 |
| C9-C10 | 1.517 |
| C10-S11 | 1.808 |
| S11-C12 | 1.764 |
| S11=O13 | 1.434 |
| S11=O14 | 1.434 |
| C10-O15 | 1.403 |
| O15-C16 | 1.433 |
| C16-C17 | 1.508 |
| C17-C18 | 1.540 |
| C18-C19 | 1.545 |
| C19-C20 | 1.563 |
| C20-S21 | 1.823 |
| S21-C22 | 1.765 |
| S21=O23 | 1.433 |
| S21=O24 | 1.436 |
| C8:C4 | 1.431 |
| C20-C17 | 1.557 |
| C20-C7 | 1.485 |
| C1-H25 | 1.090 |
| C1-H26 | 1.085 |
| C1-H27 | 1.088 |
| C9-H28 | 1.088 |
| C9-H29 | 1.093 |
| C10-H30 | 1.094 |
| C12-H31 | 1.088 |
| C12-H32 | 1.086 |
| C12-H33 | 1.086 |
| C16-H34 | 1.092 |
| C16-H35 | 1.086 |
| C17-H36 | 1.092 |
| C18-H37 | 1.086 |
| C18-H38 | 1.086 |
| C19-H39 | 1.087 |
| C19-H40 | 1.086 |
| C22-H41 | 1.084 |
| C22-H42 | 1.086 |
| C22-H43 | 1.088 |

| angle | value (degrees) |
| --- | --- |
| C1-C2-O3 | 123.3 |
| C1-C2-C4 | 117.3 |
| O3-C2-C4 | 119.5 |
| C2-C4-N5 | 119.1 |
| C2-C4-C8 | 128.6 |
| N5-C4-C8 | 112.3 |
| C4-N5-O6 | 105.8 |
| N5-O6-C7 | 109.6 |
| O6-C7-C8 | 109.9 |
| O6-C7-C20 | 114.7 |
| C8-C7-C20 | 135.3 |
| C7-C8-C9 | 132.9 |
| C7-C8-C4 | 102.4 |
| C9-C8-C4 | 124.7 |

### CC(=O)c1occc1C(=O)Nc1ccn[nH]1

| bond | length (Å) |
| --- | --- |
| C1-C2 | 1.501 |
| C2=O3 | 1.223 |
| C2-C4 | 1.466 |
| C4:O5 | 1.365 |
| O5:C6 | 1.352 |
| C6:C7 | 1.355 |
| C7:C8 | 1.425 |
| C8-C9 | 1.488 |
| C9=O10 | 1.226 |
| C9-N11 | 1.349 |
| N11-C12 | 1.389 |
| C12:C13 | 1.380 |
| C13:C14 | 1.407 |
| C14:N15 | 1.328 |
| N15:N16 | 1.347 |
| C8:C4 | 1.379 |
| N16:C12 | 1.348 |
| C1-H17 | 1.089 |
| C1-H18 | 1.085 |
| C1-H19 | 1.089 |
| C6-H20 | 1.074 |
| C7-H21 | 1.074 |
| N11-H22 | 1.020 |
| C13-H23 | 1.075 |
| C14-H24 | 1.076 |
| N16-H25 | 1.006 |

| angle | value (degrees) |
| --- | --- |
| C1-C2-O3 | 121.5 |
| C1-C2-C4 | 117.2 |
| O3-C2-C4 | 121.4 |
| C2-C4-O5 | 114.7 |
| C2-C4-C8 | 135.8 |
| O5-C4-C8 | 109.4 |
| C4-O5-C6 | 107.3 |
| O5-C6-C7 | 110.8 |
| C6-C7-C8 | 106.4 |
| C7-C8-C9 | 120.2 |
| C7-C8-C4 | 106.0 |
| C9-C8-C4 | 133.7 |
| C8-C9-O10 | 119.2 |
| C8-C9-N11 | 116.9 |

### CC(=O)c1ocnc1CC(=O)[C@@]1(C(C)=O)CS[C@H]2NC[C@@H]21

| bond | length (Å) |
| --- | --- |
| C1-C2 | 1.501 |
| C2=O3 | 1.216 |
| C2-C4 | 1.469 |
| C4:O5 | 1.374 |
| O5:C6 | 1.341 |
| C6:N7 | 1.292 |
| N7:C8 | 1.388 |
| C8-C9 | 1.487 |
| C9-C10 | 1.528 |
| C10=O11 | 1.208 |
| C10-C12 | 1.531 |
| C12-C13 | 1.541 |
| C13-C14 | 1.505 |
| C13=O15 | 1.210 |
| C12-C16 | 1.571 |
| C16-S17 | 1.855 |
| S17-C18 | 1.808 |
| C18-N19 | 1.476 |
| N19-C20 | 1.507 |
| C20-C21 | 1.546 |
| C8:C4 | 1.363 |
| C21-C12 | 1.524 |
| C21-C18 | 1.500 |
| C1-H22 | 1.089 |
| C1-H23 | 1.090 |
| C1-H24 | 1.085 |
| C6-H25 | 1.075 |
| C9-H26 | 1.090 |
| C9-H27 | 1.088 |
| C14-H28 | 1.092 |
| C14-H29 | 1.086 |
| C14-H30 | 1.087 |
| C16-H31 | 1.087 |
| C16-H32 | 1.086 |
| C18-H33 | 1.096 |
| N19-H34 | 1.012 |
| C20-H35 | 1.086 |
| C20-H36 | 1.093 |
| C21-H37 | 1.089 |

| angle | value (degrees) |
| --- | --- |
| C1-C2-O3 | 123.1 |
| C1-C2-C4 | 117.3 |
| O3-C2-C4 | 119.6 |
| C2-C4-O5 | 118.6 |
| C2-C4-C8 | 133.7 |
| O5-C4-C8 | 107.7 |
| C4-O5-C6 | 104.3 |
| O5-C6-N7 | 115.1 |
| C6-N7-C8 | 104.4 |
| N7-C8-C9 | 121.2 |
| N7-C8-C4 | 108.5 |
| C9-C8-C4 | 130.3 |
| C8-C9-C10 | 114.4 |
| C9-C10-O11 | 120.0 |

### CC(=O)c1onnc1[Si](C)(C)C

| bond | length (Å) |
| --- | --- |
| C1-C2 | 1.499 |
| C2=O3 | 1.213 |
| C2-C4 | 1.482 |
| C4:O5 | 1.338 |
| O5:N6 | 1.426 |
| N6:N7 | 1.254 |
| N7:C8 | 1.393 |
| C8-Si9 | 1.887 |
| Si9-C10 | 1.861 |
| Si9-C11 | 1.861 |
| Si9-C12 | 1.861 |
| C8:C4 | 1.364 |
| C1-H13 | 1.090 |
| C1-H14 | 1.085 |
| C1-H15 | 1.090 |
| C10-H16 | 1.089 |
| C10-H17 | 1.091 |
| C10-H18 | 1.091 |
| C11-H19 | 1.090 |
| C11-H20 | 1.090 |
| C11-H21 | 1.091 |
| C12-H22 | 1.091 |
| C12-H23 | 1.089 |
| C12-H24 | 1.091 |

| angle | value (degrees) |
| --- | --- |
| C1-C2-O3 | 123.7 |
| C1-C2-C4 | 117.4 |
| O3-C2-C4 | 118.9 |
| C2-C4-O5 | 118.6 |
| C2-C4-C8 | 131.2 |
| O5-C4-C8 | 110.2 |
| C4-O5-N6 | 105.6 |
| O5-N6-N7 | 108.1 |
| N6-N7-C8 | 111.8 |
| N7-C8-Si9 | 122.4 |
| N7-C8-C4 | 104.3 |
| Si9-C8-C4 | 133.3 |
| C8-Si9-C10 | 108.8 |
| C8-Si9-C11 | 105.3 |

### CC(=O)c1scc(CCc2ncc(O)s2)c1CN/C=N\O

| bond | length (Å) |
| --- | --- |
| C1-C2 | 1.506 |
| C2=O3 | 1.219 |
| C2-C4 | 1.473 |
| C4:S5 | 1.721 |
| S5:C6 | 1.700 |
| C6:C7 | 1.373 |
| C7-C8 | 1.502 |
| C8-C9 | 1.539 |
| C9-C10 | 1.495 |
| C10:N11 | 1.299 |
| N11:C12 | 1.377 |
| C12:C13 | 1.361 |
| C13-O14 | 1.353 |
| C13:S15 | 1.722 |
| C7:C16 | 1.426 |
| C16-C17 | 1.506 |
| C17-N18 | 1.448 |
| N18-C19 | 1.359 |
| C19=N20 | 1.284 |
| N20-O21 | 1.424 |
| C16:C4 | 1.382 |
| S15:C10 | 1.739 |
| C1-H22 | 1.090 |
| C1-H23 | 1.085 |
| C1-H24 | 1.091 |
| C6-H25 | 1.079 |
| C8-H26 | 1.090 |
| C8-H27 | 1.090 |
| C9-H28 | 1.091 |
| C9-H29 | 1.090 |
| C12-H30 | 1.079 |
| O14-H31 | 0.961 |
| C17-H32 | 1.092 |
| C17-H33 | 1.088 |
| N18-H34 | 1.008 |
| C19-H35 | 1.082 |
| O21-H36 | 0.958 |

| angle | value (degrees) |
| --- | --- |
| C1-C2-O3 | 121.4 |
| C1-C2-C4 | 118.0 |
| O3-C2-C4 | 120.7 |
| C2-C4-S5 | 121.2 |
| C2-C4-C16 | 127.2 |
| S5-C4-C16 | 111.6 |
| C4-S5-C6 | 91.7 |
| S5-C6-C7 | 112.8 |
| C6-C7-C8 | 122.6 |
| C6-C7-C16 | 111.8 |
| C8-C7-C16 | 125.6 |
| C7-C8-C9 | 113.2 |
| C8-C9-C10 | 112.6 |
| C9-C10-N11 | 123.9 |